Calculated positions (Å), displacements from the relaxed shape (Å), forces (eV/Å, ±0.009) and work on the way back, half of force times distance (eV), distorted molecules. Atoms in the order of the SMILES, hydrogens last

[SiH3]/C=C(/c1ccc(Cl)cc1)C1CC1

atom x y z dx dy dz Fx Fy Fz work
Si1 0.432 -0.852 -3.344 -0.143 -0.045 0.002 6.086 0.907 0.194 0.455
C2 0.628 0.287 -1.883 0.025 0.047 -0.072 -2.360 -1.427 3.395 0.185
C3 0.173 -0.123 -0.576 -0.063 0.053 0.006 2.806 0.422 -2.331 0.084
C4 0.398 0.763 0.598 0.045 0.062 -0.009 -0.322 -5.808 -1.021 0.183
C5 0.629 0.264 1.841 0.028 0.112 -0.027 0.162 -6.784 0.888 0.390
C6 0.741 0.980 2.958 -0.014 0.021 -0.030 0.803 -1.842 4.187 0.088
C7 0.483 2.270 2.794 -0.153 -0.065 -0.058 1.149 6.228 1.305 0.328
Cl8 0.754 3.498 4.187 -0.058 0.147 -0.055 -0.460 -1.509 -0.958 0.071
C9 0.372 2.933 1.580 0.008 0.024 -0.037 -0.906 -0.584 -0.946 -0.007
C10 0.285 2.021 0.464 0.058 -0.069 -0.041 -0.318 7.968 1.703 0.319
C11 -0.225 -1.532 -0.266 0.025 0.041 0.090 1.520 -1.918 -1.681 0.096
C12 -1.490 -1.772 0.387 0.046 0.046 0.007 -2.006 -3.567 2.380 0.120
C13 -1.400 -2.021 -1.099 0.060 0.059 -0.002 -0.623 -3.681 0.387 0.128
H14 1.030 -2.205 -3.090 0.018 -0.017 -0.023 -0.385 0.357 0.045 0.007
H15 -0.779 -0.923 -3.850 -0.010 -0.066 0.109 -3.856 -0.222 -1.549 0.058
H16 1.467 -0.201 -4.440 -0.035 0.004 -0.113 -1.426 -0.781 1.151 0.042
H17 0.875 1.337 -1.973 -0.129 0.091 -0.073 0.351 -0.103 -0.152 0.022
H18 0.642 -0.924 2.047 -0.041 -0.004 0.069 0.204 2.775 -0.977 0.043
H19 1.008 0.515 4.005 0.046 -0.015 0.048 -0.746 1.035 -2.361 0.082
H20 0.233 4.062 1.510 -0.021 0.082 -0.023 0.282 -1.939 0.045 0.083
H21 0.054 2.421 -0.455 0.055 -0.116 -0.002 -0.355 0.989 -1.926 0.065
H22 0.495 -2.417 -0.130 -0.038 -0.113 0.060 -0.434 2.029 -0.152 0.111
H23 -2.066 -0.938 0.748 0.024 0.010 0.045 -0.125 0.051 0.116 -0.001
H24 -1.631 -2.854 1.065 -0.046 -0.188 0.018 0.516 3.547 -1.867 0.362
H25 -1.920 -1.403 -1.753 0.048 -0.019 -0.005 -0.575 1.401 -0.780 0.025
H26 -1.577 -3.146 -1.444 -0.126 -0.042 -0.005 1.019 2.458 0.904 0.118

Sum of the work: 3.456 eV. Energy above the relaxed shape: 3.549 eV

CC(=O)C/C=C\C(=O)OCC(F)F

atom x y z dx dy dz Fx Fy Fz work
C1 -0.881 -3.762 1.900 0.033 -0.063 -0.011 -1.762 7.031 0.816 0.255
C2 -0.114 -3.090 0.824 -0.134 0.166 0.007 7.311 -7.473 -3.572 1.123
O3 0.758 -4.146 0.061 0.090 -0.101 -0.105 -4.624 5.658 3.458 0.675
C4 0.193 -1.590 0.591 0.097 0.168 0.005 2.654 -5.045 2.244 0.289
C5 0.996 -1.397 -0.627 0.083 -0.002 -0.018 -1.358 2.257 -1.200 0.048
C6 0.858 -0.162 -1.286 -0.098 0.040 -0.070 3.546 -2.980 0.858 0.263
C7 0.293 1.101 -0.713 0.120 0.141 0.056 0.501 -5.682 -2.404 0.438
O8 -0.340 0.949 0.255 0.169 -0.082 0.029 -2.257 1.572 4.725 0.187
O9 0.248 2.051 -1.540 -0.061 0.066 0.099 1.788 1.656 -2.387 0.118
C10 -0.416 3.202 -1.220 0.037 0.053 0.113 -2.371 1.244 -3.039 0.183
C11 0.189 3.993 -0.109 -0.030 0.015 0.157 2.633 -1.253 -7.335 0.625
F12 -0.424 5.081 -0.110 0.126 0.005 -0.059 -0.787 2.954 2.118 0.105
F13 1.777 4.380 -0.910 0.349 -0.026 -0.203 -3.532 -0.980 2.308 0.838
H14 -1.067 -4.714 2.039 -0.268 0.049 -0.050 1.034 -5.287 -0.114 0.265
H15 -0.643 -3.283 2.938 0.079 -0.145 0.112 -0.699 -0.561 -1.834 0.090
H16 -1.956 -3.550 1.600 -0.014 -0.063 -0.014 0.569 0.852 0.844 0.037
H17 0.689 -1.322 1.561 0.169 -0.015 0.073 -0.395 0.302 -0.850 0.067
H18 -0.784 -1.412 0.648 0.127 -0.068 0.117 -3.831 2.983 -0.352 0.365
H19 1.577 -2.287 -1.058 0.061 -0.091 -0.043 -1.002 1.616 0.782 0.121
H20 1.668 -0.237 -1.985 0.094 -0.183 0.102 -0.210 1.310 -1.315 0.197
H21 -1.520 2.980 -1.149 -0.070 0.102 -0.155 0.945 0.181 1.143 0.112
H22 -0.464 3.761 -2.206 0.037 0.033 0.044 0.688 -0.072 1.368 -0.042
H23 0.382 3.273 0.585 0.021 -0.182 -0.091 1.158 -0.279 3.736 0.132

Sum of the work: 6.490 eV. Energy above the relaxed shape: 8.069 eV

C/C(=C/CO)Oc1ccccc1

atom x y z dx dy dz Fx Fy Fz work
C1 -2.249 -1.569 -1.188 0.004 0.000 -0.023 0.199 -0.472 1.847 0.021
C2 -0.828 -1.492 -0.740 0.006 -0.017 -0.016 -1.420 0.916 2.287 0.030
C3 0.255 -1.735 -1.417 0.013 0.032 0.036 1.815 -2.121 -3.364 0.083
C4 1.743 -1.650 -0.923 0.090 -0.014 0.044 -4.355 1.505 -0.242 0.212
O5 2.322 -0.545 -1.504 0.013 -0.048 0.015 0.035 3.440 0.724 0.077
O6 -0.729 -1.039 0.656 -0.026 0.042 0.053 -0.328 -1.076 -2.646 0.088
C7 -0.362 0.255 0.783 -0.047 0.046 -0.071 0.793 -1.690 4.419 0.214
C8 0.000 0.496 2.174 -0.019 -0.003 -0.001 -0.150 0.532 -0.029 -0.001
C9 0.376 1.782 2.526 -0.040 0.000 0.010 0.493 -0.551 0.056 0.010
C10 0.470 2.792 1.533 -0.010 0.007 -0.019 -0.400 -1.158 1.247 0.014
C11 0.143 2.562 0.258 0.006 0.074 0.018 -0.915 -5.902 1.275 0.210
C12 -0.234 1.194 -0.141 0.027 -0.008 -0.021 -0.665 2.676 -2.584 -0.007
H13 -2.316 -1.863 -2.197 0.000 0.057 -0.004 -0.128 -0.359 -1.143 0.008
H14 -2.723 -0.615 -1.032 0.016 -0.020 0.057 -0.244 0.409 -0.052 0.008
H15 -2.780 -2.296 -0.533 0.018 -0.039 -0.014 0.256 0.401 -0.522 0.002
H16 0.061 -2.148 -2.540 -0.026 -0.070 -0.062 0.629 1.157 2.738 0.134
H17 1.644 -1.619 0.139 -0.031 -0.011 0.016 0.560 0.035 0.915 0.002
H18 2.225 -2.485 -1.261 -0.014 0.007 0.033 1.433 -2.082 -0.645 0.028
H19 1.894 0.310 -1.108 0.015 0.029 0.046 1.090 -2.493 -1.033 0.052
H20 -0.042 -0.332 2.932 -0.009 -0.041 0.021 -0.025 0.916 -1.095 0.030
H21 0.731 2.020 3.543 0.051 0.019 0.002 -0.437 -0.235 -0.584 0.014
H22 0.765 3.730 1.841 -0.026 -0.054 0.019 0.648 1.945 0.523 0.056
H23 0.210 3.194 -0.484 0.035 -0.064 0.034 0.335 3.586 -3.401 0.167
H24 -0.596 0.949 -1.189 -0.069 -0.030 -0.045 0.780 0.622 1.309 0.066

Sum of the work: 1.515 eV. Energy above the relaxed shape: 1.546 eV

CC(=O)NCC(=O)CC(N)=O

atom x y z dx dy dz Fx Fy Fz work
C1 -1.211 -1.185 2.541 0.065 0.009 -0.009 -2.205 -2.177 -0.165 0.081
C2 -1.504 -1.268 1.064 0.004 0.013 0.002 -0.742 -3.350 -1.264 0.025
O3 -1.908 -2.332 0.492 -0.009 -0.029 -0.032 0.925 2.475 1.630 0.066
N4 -1.311 -0.140 0.373 -0.043 -0.010 0.000 0.843 1.169 0.043 0.024
C5 -1.357 -0.105 -1.059 -0.006 -0.005 0.002 -0.385 0.066 -0.726 0.000
C6 -0.011 0.089 -1.760 0.010 -0.018 0.005 -0.808 1.029 -1.669 0.017
O7 0.042 0.440 -2.938 0.019 -0.005 -0.014 -0.220 -0.581 1.414 0.011
C8 1.247 -0.059 -0.981 -0.016 0.040 -0.012 -0.263 -2.384 1.153 0.052
C9 1.589 1.186 -0.307 -0.024 -0.030 -0.012 -0.094 2.974 1.728 0.054
N10 2.605 1.913 -0.839 -0.032 0.018 0.015 -0.326 -2.502 -1.244 0.027
O11 0.958 1.641 0.666 -0.038 0.001 -0.004 0.474 -0.884 -0.924 0.008
H12 -0.763 -0.279 2.806 0.030 -0.013 -0.042 0.881 1.152 0.563 0.006
H13 -0.693 -2.104 2.870 -0.025 -0.063 0.012 0.059 0.721 -0.246 0.025
H14 -2.222 -1.262 3.026 0.015 0.013 -0.028 0.902 0.253 -0.261 -0.012
H15 -0.732 0.579 0.814 0.029 -0.034 -0.017 -0.337 -0.169 -0.175 0.001
H16 -1.758 -1.065 -1.414 -0.015 0.002 -0.031 0.024 0.205 0.168 0.003
H17 -2.031 0.696 -1.413 -0.001 0.022 0.004 0.350 -0.372 0.079 0.004
H18 2.017 -0.401 -1.628 -0.021 0.009 0.037 0.624 -0.120 -0.668 0.019
H19 1.100 -0.851 -0.204 -0.024 -0.001 -0.009 0.115 0.679 -0.496 -0.001
H20 3.022 1.617 -1.705 -0.014 0.015 0.020 -0.020 0.036 0.149 -0.002
H21 2.832 2.792 -0.512 0.006 -0.031 0.006 0.204 1.779 0.913 0.024

Sum of the work: 0.431 eV. Energy above the relaxed shape: 0.431 eV

CS[C@H]1C(=O)N[C@@H]1CO

atom x y z dx dy dz Fx Fy Fz work
C1 0.013 -2.892 -1.040 0.000 0.000 0.000 0.013 0.057 -0.032 0.000
S2 -1.014 -1.816 -0.020 0.000 0.000 0.000 -0.041 0.001 0.041 0.000
C3 0.053 -0.377 0.013 0.000 0.000 0.000 0.200 0.084 0.149 0.000
C4 0.110 0.401 -1.312 0.000 0.000 0.000 -0.101 0.115 -0.102 0.000
O5 0.427 0.155 -2.442 0.000 0.000 0.000 0.090 -0.092 -0.088 0.000
N6 -0.401 1.534 -0.712 0.000 0.000 0.000 -0.300 -0.403 -1.586 0.000
C7 -0.645 0.882 0.588 0.000 0.000 0.000 -0.315 0.486 -2.131 0.000
C8 0.061 1.759 1.484 0.025 0.188 -0.267 -1.275 -5.928 8.772 1.744
O9 1.413 1.772 1.520 0.000 0.000 0.000 0.860 1.403 -2.281 0.000
H10 0.946 -3.122 -0.531 0.000 0.000 0.000 0.008 -0.004 0.015 0.000
H11 -0.550 -3.808 -1.190 0.000 0.000 0.000 -0.008 -0.003 0.006 0.000
H12 0.212 -2.420 -1.998 0.000 0.000 0.000 -0.002 -0.011 0.005 0.000
H13 1.025 -0.590 0.455 0.000 0.000 0.000 0.003 -0.024 0.013 0.000
H14 -0.901 2.290 -1.154 0.000 0.000 0.000 -0.044 -0.023 -0.072 0.000
H15 -1.704 0.720 0.796 0.000 0.000 0.000 0.160 0.153 0.288 0.000
H16 -0.471 2.519 1.958 0.000 0.000 0.000 -0.686 2.078 -0.212 0.000
H17 -0.046 0.946 2.638 0.000 0.000 0.000 -0.365 1.876 -2.393 0.000
H18 1.497 2.233 0.680 0.000 0.000 0.000 1.805 0.234 -0.393 0.000

Sum of the work: 1.744 eV. Energy above the relaxed shape: 2.188 eV